Calculated bond dissociation enthalpies (gas phase, 298.15 K, from a machine-learned potential, ±2 kJ/mol):

N#CCC1CCC1c1ccc([N+](=O)[O-])cc1

bond: radicals formed; bond dissociation enthalpy (kJ/mol)
- C-C: [C]#N + [CH2]C1CCC1c1ccc([N+](=O)[O-])cc1; 504
- C-H: N#CCC1CCC1c1c[c]c([N+](=O)[O-])cc1 + hydrogen atom ([H]); 483
- C-H: N#CCC1CCC1c1[c]cc([N+](=O)[O-])cc1 + hydrogen atom ([H]); 471
- C-C: N#CCC1[CH]CC1 + O=[N+]([O-])c1cc[c]cc1; 444
- C-H: N#CCC1[CH]CC1c1ccc([N+](=O)[O-])cc1 + hydrogen atom ([H]); 427
- C-H: N#CCC1C[CH]C1c1ccc([N+](=O)[O-])cc1 + hydrogen atom ([H]); 425
- C-H: N#CC[C]1CCC1c1ccc([N+](=O)[O-])cc1 + hydrogen atom ([H]); 420
- C-H: N#C[CH]C1CCC1c1ccc([N+](=O)[O-])cc1 + hydrogen atom ([H]); 387
- C-H: N#CCC1CC[C]1c1ccc([N+](=O)[O-])cc1 + hydrogen atom ([H]); 365
- C-C: [CH2]C#N + O=[N+]([O-])c1ccc(C2[CH]CC2)cc1; 357
- C-N: N#CCC1CCC1c1cc[c]cc1 + O=[N+][O-]; 309

CC=CC(C)C

- C-H: CC=[C]C(C)C + hydrogen atom ([H]); 455
- C-H: C[C]=CC(C)C + hydrogen atom ([H]); 452
- C-H: [CH2]C(C)C=CC + hydrogen atom ([H]); 427
- C-C: methyl radical ([CH3]) + [CH]=CC(C)C; 424
- C-C: [CH]=CC + isopropyl radical (C[CH]C); 415
- C-H: [CH2]C=CC(C)C + hydrogen atom ([H]); 365
- C-H: CC=C[C](C)C + hydrogen atom ([H]); 348
- C-C: C[CH]C=CC + methyl radical ([CH3]); 310

C#CC(C=C)CCC=C

- C-H: [C]#CC(C=C)CCC=C + hydrogen atom ([H]); 556
- C-H: [CH]=CC(C#C)CCC=C + hydrogen atom ([H]); 466
- C-H: [CH]=CCCC(C#C)C=C + hydrogen atom ([H]); 465
- C-C: [C]#C + C=C[CH]CCC=C; 460
- C-H: C#CC([C]=C)CCC=C + hydrogen atom ([H]); 457
- C-H: C#CC(C=C)CC[C]=C + hydrogen atom ([H]); 451
- C-C: C#CC(C=C)C[CH2] + vinyl radical ([CH]=C); 420
- C-H: C#CC([CH]CC=C)C=C + hydrogen atom ([H]); 419
- C-C: C#C[CH]CCC=C + vinyl radical ([CH]=C); 371
- C-H: C#CC(C=C)C[CH]C=C + hydrogen atom ([H]); 358
- C-H: C#C[C](C=C)CCC=C + hydrogen atom ([H]); 323
- C-C: C#CC([CH2])C=C + allyl radical ([CH2]C=C); 321
- C-C: C#C[CH]C=C + [CH2]CC=C; 285

C#Cc1cc2cccc(C(N)=O)c2[nH]1

- C-C: [C]#C + NC(=O)c1cccc2c[c][nH]c12; 613
- C-H: [C]#Cc1cc2cccc(C(N)=O)c2[nH]1 + hydrogen atom ([H]); 522
- C-H: C#Cc1[c]c2cccc(C(N)=O)c2[nH]1 + hydrogen atom ([H]); 505
- C-H: C#Cc1cc2c[c]cc(C(N)=O)c2[nH]1 + hydrogen atom ([H]); 474
- C-H: C#Cc1cc2[c]ccc(C(N)=O)c2[nH]1 + hydrogen atom ([H]); 474
- C-H: C#Cc1cc2cc[c]c(C(N)=O)c2[nH]1 + hydrogen atom ([H]); 465
- N-H: C#Cc1cc2cccc(C([NH])=O)c2[nH]1 + hydrogen atom ([H]); 464
- C-C: C#Cc1cc2ccc[c]c2[nH]1 + N[C]=O; 446
- C-N: C#Cc1cc2cccc([C]=O)c2[nH]1 + amino radical ([NH2]); 416
- N-H: C#CC1=Cc2cccc(C(N)=O)c2[N]1 + hydrogen atom ([H]); 391